# Isomers (calculated, gas phase, 298.15 K, ±1.1 kJ/mol)

## C11H11F3S

isomer: relative enthalpy (kJ/mol)
CSc1cccc(/C=C\CC(F)(F)F)c1: 4
CSc1cccc(/C=C/CC(F)(F)F)c1: 0

## C15H21N3O

C(=C/[C@H]1C[C@H]2CC[C@@H]3CCCO[C@]32C1)/c1cn[nH]n1: 128
C(=C/[C@H]1C[C@H]2CC[C@H]3CCCO[C@@]32C1)/c1cn[nH]n1: 5
C(=C\[C@H]1C[C@H]2CC[C@H]3CCCO[C@@]32C1)/c1cn[nH]n1: 2
C(=C/[C@H]1C[C@@H]2CC[C@@H]3CCCO[C@]32C1)/c1cn[nH]n1: 0